Vibrations, computed (isolated molecules, harmonic)

C=C(CO/C=C\CO)NC(C)=O, C8H13NO3

Harmonic vibrations (cm^-1): 45, 55, 67, 87, 105, 111, 139, 150, 205, 262, 293, 334, 343, 377, 436, 456, 541, 595, 609, 670, 701, 705, 753, 766, 882, 894, 931, 944, 969, 979, 985, 1031, 1050, 1064, 1067, 1120, 1151, 1241, 1249, 1284, 1288, 1308, 1320, 1384, 1404, 1413, 1442, 1464, 1485, 1493, 1498, 1525, 1576, 1700, 1712, 1764, 3035, 3049, 3052, 3082, 3113, 3127, 3162, 3168, 3173, 3222, 3295, 3528, 3830
Zero-point energy: 130.5 kcal/mol
Entropy at 298.15 K (vibrations below 60 cm^-1 counted as 60): 485.7 J/(mol K)
Rotational constants (GHz): 1.198, 0.718, 0.498

CC(=O)Oc1cccc(C(=O)NCC#N)c1, C11H10N2O3

Harmonic vibrations (cm^-1): 21, 38, 49, 56, 67, 77, 92, 160, 164, 259, 274, 289, 319, 336, 342, 380, 432, 481, 529, 536, 546, 598, 613, 670, 687, 705, 764, 792, 823, 884, 910, 919, 937, 950, 1002, 1019, 1022, 1039, 1071, 1076, 1107, 1160, 1177, 1233, 1250, 1287, 1310, 1326, 1346, 1390, 1410, 1461, 1467, 1480, 1487, 1518, 1551, 1639, 1655, 1750, 1820, 2297, 3068, 3090, 3143, 3145, 3186, 3198, 3212, 3220, 3226, 3623
Zero-point energy: 123.2 kcal/mol
Entropy at 298.15 K (vibrations below 60 cm^-1 counted as 60): 529.9 J/(mol K)
Rotational constants (GHz): 0.843, 0.287, 0.232

O=C(Nc1ccccc1)Nc1ccc(Cl)cc1, C13H11ClN2O

Harmonic vibrations (cm^-1): 21, 29, 39, 70, 77, 129, 154, 207, 271, 324, 334, 366, 408, 415, 417, 420, 441, 495, 510, 531, 600, 627, 635, 658, 710, 713, 736, 755, 780, 822, 853, 854, 866, 896, 933, 952, 987, 989, 1007, 1016, 1028, 1032, 1050, 1100, 1122, 1133, 1174, 1195, 1197, 1253, 1265, 1305, 1317, 1323, 1342, 1358, 1434, 1442, 1504, 1533, 1538, 1575, 1635, 1641, 1650, 1653, 1769, 3171, 3183, 3187, 3196, 3203, 3209, 3213, 3214, 3255, 3615, 3634
Zero-point energy: 135.4 kcal/mol
Entropy at 298.15 K (vibrations below 60 cm^-1 counted as 60): 510.8 J/(mol K)
Rotational constants (GHz): 1.072, 0.168, 0.151

O=C(O)CSCCCO, C5H10O3S

Harmonic vibrations (cm^-1): 32, 44, 54, 124, 149, 176, 225, 250, 277, 344, 426, 483, 554, 607, 690, 734, 769, 817, 881, 900, 914, 952, 1061, 1092, 1109, 1130, 1172, 1238, 1241, 1254, 1280, 1306, 1334, 1389, 1393, 1453, 1468, 1474, 1483, 1528, 1801, 3009, 3044, 3056, 3063, 3092, 3100, 3124, 3159, 3772, 3861
Zero-point energy: 97.1 kcal/mol
Entropy at 298.15 K (vibrations below 60 cm^-1 counted as 60): 433.7 J/(mol K)
Rotational constants (GHz): 2.444, 0.692, 0.595

CO[C@H]1CC(=O)N(C(N)=O)C1, C6H10N2O3

Harmonic vibrations (cm^-1): 55, 67, 97, 115, 190, 231, 253, 302, 315, 356, 390, 446, 485, 564, 605, 650, 684, 734, 781, 812, 860, 905, 973, 1028, 1060, 1081, 1129, 1150, 1186, 1194, 1213, 1233, 1274, 1284, 1322, 1341, 1386, 1393, 1426, 1454, 1484, 1504, 1515, 1521, 1609, 1768, 1790, 3006, 3035, 3060, 3068, 3074, 3146, 3151, 3154, 3529, 3732
Zero-point energy: 107.5 kcal/mol
Entropy at 298.15 K (vibrations below 60 cm^-1 counted as 60): 428.2 J/(mol K)
Rotational constants (GHz): 1.784, 0.847, 0.650

C[S@](=O)COC(=O)OCCCl, C5H9ClO4S

Harmonic vibrations (cm^-1): 24, 35, 52, 69, 86, 148, 196, 209, 240, 272, 289, 346, 356, 405, 472, 572, 680, 688, 713, 770, 802, 863, 894, 942, 954, 982, 1030, 1045, 1094, 1114, 1164, 1237, 1261, 1292, 1308, 1330, 1348, 1356, 1429, 1456, 1462, 1476, 1487, 1488, 1811, 3043, 3083, 3090, 3099, 3151, 3155, 3161, 3170, 3172
Zero-point energy: 93.5 kcal/mol
Entropy at 298.15 K (vibrations below 60 cm^-1 counted as 60): 476.1 J/(mol K)
Rotational constants (GHz): 1.476, 0.383, 0.344